Molecules relaxed and distorted: calculated positions (Å); atoms in the order of the SMILES, hydrogens last

**CO/C(CNC(C)=O)=N\CC1CCC1**

Relaxed:
atom  x (Å)   y (Å)   z (Å)
C1    0.766   -3.060  -2.157
O2    0.493   -2.352  -0.951
C3    0.406   -1.000  -0.979
C4    0.523   -0.311  -2.311
N5    0.429   1.107   -2.121
C6    0.522   1.946   -3.176
C7    0.415   3.417   -2.859
O8    0.686   1.532   -4.313
N9    0.221   -0.333  0.079
C10   0.114   -1.065  1.336
C11   -0.099  -0.106  2.478
C12   -0.399  -0.690  3.876
C13   -1.393  0.473   4.095
C14   -1.438  0.658   2.563
H15   0.750   -4.110  -1.886
H16   1.749   -2.805  -2.551
H17   0.006   -2.872  -2.912
H18   1.470   -0.568  -2.792
H19   -0.264  -0.661  -2.985
H20   0.282   1.419   -1.174
H21   1.341   3.901   -3.160
H22   0.234   3.609   -1.804
H23   -0.391  3.841   -3.450
H24   -0.723  -1.769  1.285
H25   1.015   -1.664  1.501
H26   0.735   0.596   2.532
H27   0.426   -0.803  4.575
H28   -0.926  -1.642  3.789
H29   -2.327  0.255   4.610
H30   -0.909  1.318   4.581
H31   -2.240  0.069   2.117
H32   -1.478  1.669   2.164

22.5 kcal/mol higher:
atom  x (Å)   y (Å)   z (Å)
C1    0.766   -3.060  -2.157
O2    0.493   -2.352  -0.951
C3    0.406   -1.000  -0.979
C4    0.523   -0.311  -2.311
N5    0.429   1.107   -2.121
C6    0.522   1.946   -3.176
C7    0.415   3.417   -2.859
O8    0.686   1.532   -4.313
N9    0.221   -0.333  0.079
C10   0.114   -1.065  1.336
C11   -0.099  -0.106  2.478
C12   -0.399  -0.690  3.876
C13   -1.393  0.473   4.095
C14   -1.438  0.658   2.563
H15   0.750   -4.110  -1.886
H16   1.749   -2.805  -2.551
H17   0.006   -2.872  -2.912
H18   1.470   -0.568  -2.792
H19   -0.264  -0.661  -2.985
H20   0.282   1.419   -1.174
H21   1.341   3.901   -3.160
H22   0.234   3.609   -1.804
H23   -0.391  3.841   -3.450
H24   -0.723  -1.769  1.285
H25   1.015   -1.664  1.501
H26   0.735   0.596   2.532
H27   0.426   -0.803  4.575
H28   -0.926  -1.642  3.789
H29   -2.327  0.255   4.610
H30   -0.764  1.572   4.727
H31   -2.240  0.069   2.117
H32   -1.478  1.669   2.164

**C#CCCO/C=C/C1CCC1**

Relaxed:
atom  x (Å)   y (Å)   z (Å)
C1    -5.070  1.162   -1.483
C2    -4.160  0.450   -1.823
C3    -3.034  -0.398  -2.206
C4    -1.855  -0.194  -1.270
O5    -0.820  -1.044  -1.727
C6    0.338   -1.000  -1.020
C7    0.618   -0.255  0.053
C8    1.943   -0.309  0.726
C9    2.718   1.009   0.975
C10   3.201   0.420   2.318
C11   2.004   -0.553  2.256
H12   -5.880  1.783   -1.194
H13   -3.332  -1.446  -2.184
H14   -2.724  -0.167  -3.225
H15   -1.525  0.847   -1.289
H16   -2.129  -0.451  -0.244
H17   1.065   -1.679  -1.445
H18   -0.116  0.422   0.471
H19   2.594   -1.023  0.219
H20   3.458   1.311   0.238
H21   2.021   1.832   1.138
H22   3.274   1.088   3.172
H23   4.145   -0.110  2.197
H24   1.126   -0.123  2.741
H25   2.139   -1.574  2.604

170.3 kcal/mol higher:
atom  x (Å)   y (Å)   z (Å)
C1    -5.079  1.125   -1.691
C2    -4.247  0.344   -1.580
C3    -3.053  -0.466  -2.348
C4    -1.938  -0.095  -1.308
O5    -0.796  -1.007  -1.887
C6    0.364   -1.110  -0.958
C7    0.521   -0.267  -0.049
C8    1.930   -0.402  0.802
C9    2.754   0.917   0.875
C10   3.186   0.513   2.460
C11   2.065   -0.636  2.256
H12   -5.936  1.795   -1.234
H13   -3.191  -1.545  -2.239
H14   -2.729  -0.213  -3.350
H15   -1.554  0.904   -1.219
H16   -2.100  -0.622  -0.277
H17   1.085   -1.816  -1.540
H18   -0.203  0.214   0.371
H19   2.723   -0.812  -0.105
H20   3.394   1.480   0.188
H21   1.992   1.734   1.146
H22   3.246   0.909   3.233
H23   4.141   -0.271  2.309
H24   1.159   -0.106  2.735
H25   2.214   -1.583  2.653

**C=CCC[C@@H](C#CC)C=C**

104.3 kcal/mol higher:
atom  x (Å)   y (Å)   z (Å)
C1    0.074   -1.730  -3.443
C2    0.768   -1.190  -2.504
C3    0.122   -0.503  -1.295
C4    0.607   -1.319  -0.047
C5    0.191   -0.484  1.304
C6    0.533   0.730   1.430
C7    0.730   1.978   1.479
C8    1.124   3.212   1.609
C9    -1.351  -0.789  1.450
C10   -2.290  -0.013  1.585
H11   0.684   -2.097  -4.293
H12   -0.965  -1.865  -3.489
H13   1.879   -0.887  -2.703
H14   0.328   0.646   -1.192
H15   -0.958  -0.659  -1.428
H16   1.719   -1.061  -0.035
H17   0.494   -2.259  -0.027
H18   0.571   -1.305  1.985
H19   0.199   3.955   1.432
H20   1.416   3.700   2.503
H21   1.918   3.606   0.861
H22   -1.736  -1.957  1.267
H23   -3.369  -0.269  1.624
H24   -2.216  1.052   1.704

Relaxed:
atom  x (Å)   y (Å)   z (Å)
C1    0.057   -1.792  -3.477
C2    0.716   -1.127  -2.529
C3    0.090   -0.575  -1.288
C4    0.659   -1.229  -0.032
C5    0.099   -0.638  1.276
C6    0.446   0.779   1.409
C7    0.736   1.947   1.497
C8    1.087   3.360   1.611
C9    -1.382  -0.896  1.388
C10   -2.326  0.024   1.563
H11   0.562   -2.177  -4.352
H12   -1.009  -1.960  -3.402
H13   1.787   -0.978  -2.637
H14   0.270   0.502   -1.230
H15   -0.991  -0.719  -1.326
H16   1.746   -1.123  -0.023
H17   0.440   -2.299  -0.049
H18   0.583   -1.177  2.097
H19   0.211   3.988   1.454
H20   1.488   3.580   2.598
H21   1.836   3.633   0.871
H22   -1.661  -1.941  1.304
H23   -3.368  -0.255  1.629
H24   -2.074  1.073   1.648

**C[S@@](=O)/C=C/C=C\C=C/[C@@H]1CO1**

Relaxed:
atom  x (Å)   y (Å)   z (Å)
C1    -0.556  4.945   -0.269
S2    1.026   4.092   -0.166
O3    1.166   3.618   1.229
C4    0.546   2.697   -1.148
C5    0.538   1.479   -0.593
C6    0.201   0.277   -1.327
C7    0.145   -0.970  -0.808
C8    0.438   -1.325  0.566
C9    0.315   -2.554  1.096
C10   -0.160  -3.760  0.401
C11   -0.891  -4.793  1.144
O12   0.477   -4.986  0.798
H13   -0.455  5.864   0.304
H14   -1.317  4.301   0.165
H15   -0.776  5.174   -1.310
H16   0.338   2.890   -2.194
H17   0.788   1.423   0.460
H18   -0.033  0.402   -2.377
H19   -0.139  -1.768  -1.481
H20   0.786   -0.537  1.220
H21   0.577   -2.707  2.136
H22   -0.343  -3.696  -0.664
H23   -1.078  -4.642  2.200
H24   -1.595  -5.425  0.618

8.1 kcal/mol higher:
atom  x (Å)   y (Å)   z (Å)
C1    -0.556  4.945   -0.269
S2    1.026   4.092   -0.166
O3    1.166   3.618   1.229
C4    0.546   2.697   -1.148
C5    0.513   1.485   -0.699
C6    0.201   0.277   -1.327
C7    0.145   -0.970  -0.808
C8    0.438   -1.325  0.566
C9    0.315   -2.554  1.096
C10   -0.160  -3.760  0.401
C11   -0.891  -4.793  1.144
O12   0.477   -4.986  0.798
H13   -0.455  5.864   0.304
H14   -1.317  4.301   0.165
H15   -0.776  5.174   -1.310
H16   0.338   2.890   -2.194
H17   0.788   1.423   0.460
H18   -0.033  0.402   -2.377
H19   -0.139  -1.768  -1.481
H20   0.786   -0.537  1.220
H21   0.577   -2.707  2.136
H22   -0.343  -3.696  -0.664
H23   -1.078  -4.642  2.200
H24   -1.595  -5.425  0.618

**CCC(=O)NCC(C)C**

108.8 kcal/mol higher:
atom  x (Å)   y (Å)   z (Å)
C1    -0.112  2.211   -3.177
C2    0.593   1.174   -2.532
C3    -0.245  0.857   -1.060
O4    -0.625  1.786   -0.533
N5    -0.354  -0.369  -0.570
C6    -0.970  -0.704  0.554
C7    0.212   -0.699  1.730
C8    1.267   -1.653  1.567
C9    -0.698  -0.803  3.119
H10   -1.034  1.983   -3.495
H11   0.525   2.444   -4.148
H12   -0.195  3.146   -2.674
H13   0.764   0.197   -2.976
H14   1.584   1.360   -2.120
H15   0.177   -1.095  -1.366
H16   -1.255  -1.739  0.594
H17   -1.796  -0.139  0.712
H18   0.406   0.359   1.736
H19   1.904   -1.542  0.691
H20   1.983   -1.523  2.515
H21   0.690   -2.562  1.493
H22   -1.129  -1.920  2.997
H23   -1.576  -0.020  3.129
H24   -0.151  -0.821  3.880

Relaxed:
atom  x (Å)   y (Å)   z (Å)
C1    -0.079  2.248   -3.217
C2    0.611   1.169   -2.394
C3    -0.114  0.926   -1.086
O4    -0.534  1.842   -0.396
N5    -0.262  -0.374  -0.727
C6    -0.886  -0.743  0.529
C7    0.050   -0.657  1.730
C8    1.197   -1.652  1.612
C9    -0.746  -0.889  3.007
H10   -1.072  1.924   -3.524
H11   0.498   2.477   -4.111
H12   -0.189  3.153   -2.625
H13   0.694   0.241   -2.961
H14   1.625   1.484   -2.141
H15   0.137   -1.084  -1.312
H16   -1.270  -1.760  0.429
H17   -1.732  -0.072  0.680
H18   0.455   0.357   1.746
H19   1.782   -1.482  0.709
H20   1.871   -1.573  2.465
H21   0.814   -2.676  1.583
H22   -1.181  -1.892  3.012
H23   -1.557  -0.168  3.101
H24   -0.110  -0.800  3.886

**C=C[C@@H](OC(C)=O)OC(=O)CCC**

180.2 kcal/mol higher:
atom  x (Å)   y (Å)   z (Å)
C1    2.924   -1.321  -1.031
C2    2.410   -0.083  -0.411
C3    1.350   -0.265  0.459
O4    1.853   0.757   1.651
C5    1.225   0.652   2.764
C6    1.729   1.372   3.934
O7    0.389   -0.035  2.825
O8    0.262   0.366   -0.004
C9    -0.803  -0.228  -0.255
O10   -0.609  -1.502  -0.423
C11   -1.978  0.470   -0.863
C12   -2.902  -0.385  -1.589
C13   -2.511  -0.487  -2.986
H14   2.282   -2.377  -0.704
H15   3.535   -1.312  -1.790
H16   2.779   0.748   -0.718
H17   1.145   -1.185  0.948
H18   1.626   2.434   3.432
H19   0.944   1.123   4.803
H20   2.682   1.146   4.209
H21   -2.301  0.681   0.255
H22   -1.592  1.407   -0.999
H23   -3.406  -1.258  -1.000
H24   -3.950  0.248   -1.627
H25   -2.211  0.550   -3.529
H26   -1.512  -1.297  -2.909
H27   -3.052  -1.095  -3.634

Relaxed:
atom  x (Å)   y (Å)   z (Å)
C1    2.840   -1.322  -1.021
C2    2.448   -0.178  -0.468
C3    1.376   -0.132  0.563
O4    1.827   0.680   1.627
C5    1.105   0.580   2.774
C6    1.659   1.492   3.824
O7    0.163   -0.154  2.898
O8    0.214   0.517   0.046
C9    -0.771  -0.304  -0.391
O10   -0.653  -1.498  -0.468
C11   -2.005  0.484   -0.732
C12   -2.976  -0.293  -1.608
C13   -2.435  -0.519  -3.013
H14   2.394   -2.263  -0.727
H15   3.602   -1.343  -1.785
H16   2.869   0.775   -0.761
H17   1.096   -1.119  0.920
H18   1.682   2.512   3.446
H19   1.046   1.432   4.716
H20   2.683   1.201   4.052
H21   -2.463  0.754   0.223
H22   -1.698  1.418   -1.204
H23   -3.192  -1.250  -1.135
H24   -3.914  0.261   -1.657
H25   -2.224  0.432   -3.505
H26   -1.516  -1.101  -2.985
H27   -3.154  -1.060  -3.628